## Calculated tautomeric equilibria (gas phase, 298.15 K, machine-learned potential, ±0.5 kcal/mol)

tautomer A: tautomer B, ΔH (A to B) (kcal/mol), ΔG (A to B) (kcal/mol)
- NC1CC(C2CC2)C(=O)O1: NC1CC(C2CC2)=C(O)O1, 23.4, 22.7
- N#CC(N)C(=O)OC[N+](=O)[O-]: N#CC(N)=C(O)OC=[N+]([O-])O, 30.0, 30.2
- N#CC(N)C(=O)OC[N+](=O)[O-]: N#CC(=N)C(O)OC[N+](=O)[O-], 17.1, 17.4
- N#CC(N)C(=O)OC[N+](=O)[O-]: N#CC(N)C(=O)OC=[N+]([O-])O, 17.0, 16.6
- N#CC(N)C(=O)OC[N+](=O)[O-]: N#CC(N)=C(O)OC[N+](=O)[O-], 15.3, 15.6
- NNc1cc(S)cc(C(F)(F)F)c1: N=NC1=CC(=S)CC(C(F)(F)F)C1, 18.6, 19.3
- NNc1cc(S)cc(C(F)(F)F)c1: N=NC1=CC(C(F)(F)F)CC(=S)C1, 23.9, 24.4
- NNc1cc(S)cc(C(F)(F)F)c1: NN=C1C=C(S)CC(C(F)(F)F)=C1, 13.1, 12.5
- NNc1cc(S)cc(C(F)(F)F)c1: N=NC1=CC(S)=CC(C(F)(F)F)C1, 22.5, 22.6
- CC(=O)CC(N)C(=O)NCCCl: CC(O)=CC(N)C(=O)NCCCl, 9.3, 9.5
- CC(=O)CC(N)C(=O)NCCCl: C=C(O)CC(N)=C(O)NCCCl, 37.5, 38.5
- CC(=O)CC(N)C(=O)NCCCl: CC(=O)CC(N)=C(O)NCCCl, 24.9, 24.9
- CC(=O)CC(N)C(=O)NCCCl: C=C(O)CC(=N)C(O)NCCCl, 37.4, 38.5
- CC(=O)OC1CCN(C=O)C1: C=C(O)OC1CCN(C=O)C1, 26.3, 26.8
- CC(=O)Nc1ncccc1N(C)C: C=C(O)N=c1[nH]cccc1N(C)C, 30.5, 31.0
- CC(=O)Nc1ncccc1N(C)C: CC(=O)N=c1[nH]cccc1N(C)C, 5.8, 5.7
- CC(=O)Nc1ncccc1N(C)C: C=C(O)Nc1ncccc1N(C)C, 17.4, 17.8
- CC(=O)Nc1ncccc1N(C)C: CC(O)=Nc1ncccc1N(C)C, 4.9, 5.2
- O=[N+]([O-])CNS(=O)(=O)c1cccc(S)c1: O=S(=O)(NC=[N+]([O-])O)C1=CC=CC(=S)C1, 39.2, 38.8
- O=[N+]([O-])CNS(=O)(=O)c1cccc(S)c1: O=S(=O)(NC=[N+]([O-])O)c1cccc(S)c1, 16.1, 15.8
- O=[N+]([O-])CNS(=O)(=O)c1cccc(S)c1: O=[N+]([O-])CNS(=O)(=O)C1=CC=CC(=S)C1, 23.7, 24.0
- CC(=O)Cc1cc(B(O)O)on1: C=C(O)Cc1cc(B(O)O)on1, 10.8, 11.7
- CC(=O)Cc1cc(B(O)O)on1: CC(O)=Cc1cc(B(O)O)on1, 0.5, 1.6
- CC(=O)Cc1cc(B(O)O)on1: CC(=O)C=C1C=C(B(O)O)ON1, 15.0, 15.3
- CC(=O)Cc1cc(B(O)O)on1: C=C(O)C=C1C=C(B(O)O)ON1, 34.4, 35.3
- N#Cc1cccc(NC(=O)NC#CC2CC2)c1: N#Cc1cccc(NC(O)=NC#CC2CC2)c1, 11.3, 11.7
- N#Cc1cccc(NC(=O)NC#CC2CC2)c1: N#Cc1cccc(N=C(O)NC#CC2CC2)c1, 15.7, 16.0
- C=CCCC(=O)SCCl: C=CCC=C(O)SCCl, 16.8, 16.9
- CC(=O)OC(O)C(O)CCC#N: C=C(O)OC(O)C(O)CCC#N, 28.7, 29.8